# Calculated geometry (gas phase, Å, at the energy minimum)

26
C9H12F3NO
H -0.56 -2.55 -0.41
H 0.10 -3.32 1.02
N -0.56 0.20 -0.86
C 1.86 -1.38 0.20
C -1.12 2.09 0.17
C -1.13 1.42 -1.02
C -0.37 -2.42 0.66
C 0.52 -1.20 0.93
H 1.72 -1.48 -0.88
C -0.16 0.05 0.45
H 1.42 -0.25 2.65
C -0.87 2.55 -3.02
F -0.67 3.75 -2.47
C -0.50 1.21 1.10
F -1.49 2.71 -4.17
H 2.51 -0.53 0.38
H -0.32 1.42 2.14
H -0.16 -0.98 2.98
F 0.32 2.01 -3.24
H -1.52 3.08 0.34
C 0.78 -1.10 2.43
H 2.36 -2.29 0.55
O -1.66 1.76 -2.25
H -1.34 -2.30 1.16
H -0.44 -0.47 -1.60
H 1.27 -2.00 2.78
SMILES: CC(C)(C)c1ccc(OC(F)(F)F)[nH]1

18
C4H10N2O2
H -0.94 -1.64 0.60
H 0.58 1.02 -2.21
C 0.76 -1.39 1.90
O -1.97 0.51 -0.53
H -1.11 -0.31 1.77
H 2.03 -1.55 0.31
H -1.58 1.67 -3.01
C -0.41 -0.84 1.12
H 0.49 2.32 -1.05
N -1.02 2.33 -2.49
C -0.78 0.68 -0.62
H -1.68 2.86 -1.93
C -0.12 1.62 -1.62
H 2.39 -2.57 1.53
N 1.62 -2.17 1.01
H 0.37 -2.05 2.67
O 0.13 0.07 0.15
H 1.27 -0.56 2.40
SMILES: NCCOC(=O)CN

25
C11H13N
C 1.67 -0.59 3.09
C -0.84 -0.64 -1.23
C 0.53 0.93 -1.02
H 1.33 -2.11 4.58
C -1.55 1.50 -2.48
N -1.10 2.70 -3.18
C -0.46 0.50 -2.15
C 1.32 -0.12 1.83
H 1.59 0.90 -1.28
C 1.06 -1.74 3.60
H 1.79 0.77 1.44
H -0.37 -3.30 3.23
C 0.10 -2.41 2.84
H 0.30 1.90 -0.57
C -0.24 -1.93 1.58
H 2.41 -0.07 3.68
C 0.01 -0.27 -0.25
H -0.99 -2.45 0.99
H -2.32 1.02 -3.09
C 0.36 -0.78 1.06
H -1.54 -1.46 -1.34
H -2.04 1.81 -1.55
H -0.67 2.45 -4.06
H -0.39 3.17 -2.64
H 0.05 0.19 -3.07
SMILES: NC[C@@H]1C=C(c2ccccc2)C1